**Calculated bond dissociation enthalpies (isolated molecules, 298.15 K, ±2 kJ/mol)**

**N#CCc1cc(CO)on1**

bond: radicals formed, bond dissociation enthalpy (kJ/mol)
- C-O: [CH2]c1cc(CC#N)no1 + [OH], 333.8
- C-H: N#CCc1cc([CH]O)on1 + [H], 340.5
- C-H: N#C[CH]c1cc(CO)on1 + [H], 358.2
- C-C: [CH2]C#N + OCc1c[c]no1, 417.7
- O-H: N#CCc1cc(C[O])on1 + [H], 444.2
- C-C: N#CCc1c[c]on1 + [CH2]O, 447.6
- C-C: [C]#N + [CH2]c1cc(CO)on1, 456.7
- C-H: N#CCc1[c]c(CO)on1 + [H], 511.5

**N#Cc1cc(-c2ccc(N)cc2)on1**

- N-H: N#Cc1cc(-c2ccc([NH])cc2)on1 + [H], 382.8
- C-N: N#Cc1cc(-c2cc[c]cc2)on1 + [NH2], 444.0
- C-H: N#Cc1cc(-c2c[c]c(N)cc2)on1 + [H], 476.2
- C-H: N#Cc1cc(-c2[c]cc(N)cc2)on1 + [H], 477.2
- C-H: N#Cc1[c]c(-c2ccc(N)cc2)on1 + [H], 512.2
- C-C: N#Cc1c[c]on1 + Nc1cc[c]cc1, 546.3
- C-C: [C]#N + Nc1ccc(-c2c[c]no2)cc1, 559.1

**N#Cc1cc(C#N)on1**

- C-H: N#Cc1[c]c(C#N)on1 + [H], 519.4
- C-C: [C]#N + N#Cc1c[c]no1, 549.5
- C-C: N#Cc1c[c]on1 + [C]#N, 555.7